Calculated isomers (isolated molecules, 298.15 K)

**C7H6BrNO (±0.2 kcal/mol)**

{"isomer": "C=C/C=C(/Br)C(=O)CC#N", "relative_enthalpy_kcal_per_mol": 2.6}
{"isomer": "C=C/C=C(\\Br)C(=O)CC#N", "relative_enthalpy_kcal_per_mol": 0.0}

**C13H10N2O2S2 (±0.8 kcal/mol)**

{"isomer": "O=S(=O)(Nc1cccs1)c1cncc2ccccc12", "relative_enthalpy_kcal_per_mol": 13.8}
{"isomer": "O=S(=O)(Nc1cccc2ccncc12)c1cccs1", "relative_enthalpy_kcal_per_mol": 11.3}
{"isomer": "O=S(=O)(Nc1cccc2ncsc12)c1ccccc1", "relative_enthalpy_kcal_per_mol": 0.0}